## Proton affinities (computed, isolated molecules, 298.15 K, machine-learned potential, ±0.02 eV)

### OCc1cccc(NCF)c1

ion formed: atom | proton affinity (eV)
OCc1cccc([NH2+]CF)c1: N | 9.104
[OH2+]Cc1cccc(NCF)c1: O | 8.413

### O=C(O)c1cnccc1C(F)(F)F

O=C(O)c1c[nH+]ccc1C(F)(F)F: N | 9.127
OC(=[OH+])c1cnccc1C(F)(F)F: O | 8.288